**Vibrations, calculated (gas phase, harmonic)**

**O=C(O)[C@@H]1CCC(=O)[C@H](F)C1, C7H9FO3**

Harmonic vibrations (cm^-1): 75, 78, 107, 144, 226, 262, 305, 372, 405, 444, 493, 532, 563, 621, 642, 717, 740, 768, 827, 885, 907, 964, 1001, 1016, 1059, 1094, 1114, 1147, 1164, 1194, 1250, 1271, 1301, 1323, 1347, 1351, 1365, 1382, 1392, 1422, 1478, 1485, 1494, 1787, 1815, 3043, 3051, 3058, 3073, 3115, 3118, 3122, 3140, 3775
Zero-point energy: 418 kJ/mol
Entropy at 298.15 K (vibrations below 60 cm^-1 counted as 60): 407.9 J/(mol K)
Rotational constants (GHz): 1.951, 0.915, 0.806

**O=C1CCC(C(F)(F)F)CC1, C7H9F3O**

Harmonic vibrations (cm^-1): 61, 69, 158, 158, 195, 264, 318, 390, 422, 430, 463, 503, 562, 578, 656, 722, 764, 777, 846, 913, 927, 972, 1000, 1040, 1082, 1116, 1142, 1164, 1185, 1224, 1246, 1276, 1282, 1310, 1322, 1355, 1368, 1373, 1388, 1432, 1472, 1482, 1502, 1518, 1780, 3027, 3032, 3040, 3051, 3057, 3110, 3112, 3125, 3126
Zero-point energy: 412 kJ/mol
Entropy at 298.15 K (vibrations below 60 cm^-1 counted as 60): 409.9 J/(mol K)
Rotational constants (GHz): 2.422, 0.642, 0.580

**O=C1CC[C@@H](C(F)(F)F)C[C@@H]1C1CC1, C10H13F3O**

Harmonic vibrations (cm^-1): 49, 52, 66, 96, 143, 157, 188, 239, 260, 281, 321, 392, 401, 444, 462, 524, 559, 571, 586, 673, 737, 751, 790, 810, 837, 856, 911, 914, 946, 954, 983, 1006, 1053, 1053, 1068, 1080, 1132, 1136, 1141, 1153, 1189, 1202, 1206, 1225, 1232, 1276, 1280, 1296, 1302, 1318, 1340, 1364, 1372, 1388, 1427, 1432, 1476, 1478, 1496, 1514, 1518, 1774, 3034, 3043, 3048, 3060, 3066, 3101, 3110, 3125, 3144, 3150, 3159, 3232, 3245
Zero-point energy: 577 kJ/mol
Entropy at 298.15 K (vibrations below 60 cm^-1 counted as 60): 474.2 J/(mol K)
Rotational constants (GHz): 1.114, 0.439, 0.362